# Bond lengths and angles (computed, isolated molecules, atoms numbered as in the SMILES, hydrogens last)

## Nc1ccc(/C(=C\C(F)(F)F)C2CC2)cc1

bond: length (Å)
N1-C2: 1.394
C2:C3: 1.396
C3:C4: 1.386
C4:C5: 1.398
C5-C6: 1.479
C6=C7: 1.342
C7-C8: 1.492
C8-F9: 1.334
C8-F10: 1.348
C8-F11: 1.344
C6-C12: 1.489
C12-C13: 1.499
C13-C14: 1.500
C5:C15: 1.396
C15:C16: 1.386
C16:C2: 1.396
C14-C12: 1.514
N1-H17: 1.006
N1-H18: 1.006
C3-H19: 1.082
C4-H20: 1.081
C7-H21: 1.080
C12-H22: 1.082
C13-H23: 1.078
C13-H24: 1.079
C14-H25: 1.080
C14-H26: 1.079
C15-H27: 1.081
C16-H28: 1.082

angle: value (degrees)
N1-C2-C3: 120.7
N1-C2-C16: 120.7
C3-C2-C16: 118.6
C2-C3-C4: 120.5
C3-C4-C5: 121.2
C4-C5-C6: 120.4
C4-C5-C15: 117.9
C6-C5-C15: 121.6
C5-C6-C7: 125.0
C5-C6-C12: 114.6
C7-C6-C12: 120.4
C6-C7-C8: 127.3
C7-C8-F9: 114.4
C7-C8-F10: 112.8

## CC(=O)N/C=C/[C@H](C=O)Cc1ccccc1

bond: length (Å)
C1-C2: 1.507
C2=O3: 1.213
C2-N4: 1.375
N4-C5: 1.390
C5=C6: 1.335
C6-C7: 1.501
C7-C8: 1.515
C8=O9: 1.206
C7-C10: 1.531
C10-C11: 1.503
C11:C12: 1.393
C12:C13: 1.391
C13:C14: 1.390
C14:C15: 1.391
C15:C16: 1.390
C16:C11: 1.396
C1-H17: 1.089
C1-H18: 1.084
C1-H19: 1.090
N4-H20: 1.004
C5-H21: 1.081
C6-H22: 1.086
C7-H23: 1.096
C8-H24: 1.105
C10-H25: 1.091
C10-H26: 1.091
C12-H27: 1.083
C13-H28: 1.081
C14-H29: 1.081
C15-H30: 1.081
C16-H31: 1.083

angle: value (degrees)
C1-C2-O3: 123.3
C1-C2-N4: 114.5
O3-C2-N4: 122.2
C2-N4-C5: 122.4
N4-C5-C6: 124.2
C5-C6-C7: 122.9
C6-C7-C8: 108.2
C6-C7-C10: 113.0
C8-C7-C10: 111.5
C7-C8-O9: 124.6
C7-C10-C11: 111.8
C10-C11-C12: 121.1
C10-C11-C16: 120.3
C12-C11-C16: 118.5